# Conformers (computed, gas phase, atoms numbered as in the SMILES, hydrogens last, machine-learned potential, ±0.1 kcal/mol)

## O=C(N[C@@H]1CCNC1)N[C@@]12CCCS[C@@H]1[C@@H]1CCNCN[C@@H]1CC2

conformer: shape | ΔE (kcal/mol)
1: O1-C2-N3-C4 178°; C2-N3-C4-C5 -164°; O1-C2-N9-C10 11°; C2-N9-C10-C11 54°; N9 on C10 axial; C24 on C10 equatorial; C16 on C15 axial; N9 on C10 equatorial; C11 on C10 axial; S14 on C15 equatorial; C17 on C16 axial; N21 on C22 equatorial | 0.00
2: O1-C2-N3-C4 18°; C2-N3-C4-C5 -165°; O1-C2-N9-C10 -15°; C2-N9-C10-C11 -171°; N9 on C10 axial; C24 on C10 equatorial; C16 on C15 axial; N9 on C10 equatorial; C11 on C10 axial; S14 on C15 equatorial; C17 on C16 axial; N21 on C22 equatorial | 0.93
3: O1-C2-N3-C4 8°; C2-N3-C4-C5 -176°; O1-C2-N9-C10 14°; C2-N9-C10-C11 55°; N9 on C10 axial; C24 on C10 equatorial; C16 on C15 axial; N9 on C10 equatorial; C11 on C10 axial; S14 on C15 equatorial; C17 on C16 axial; N21 on C22 equatorial | 1.31
4: O1-C2-N3-C4 10°; C2-N3-C4-C5 -76°; O1-C2-N9-C10 13°; C2-N9-C10-C11 55°; N9 on C10 axial; C24 on C10 equatorial; C16 on C15 axial; N9 on C10 equatorial; C11 on C10 axial; S14 on C15 equatorial; C17 on C16 axial; N21 on C22 equatorial | 1.43
5: O1-C2-N3-C4 13°; C2-N3-C4-C5 -171°; O1-C2-N9-C10 7°; C2-N9-C10-C11 63° | 2.59

## O=C(N[C@@H]1CCNC1)N[C@@]12CCCS[C@@H]1[C@@H]1CCNCN[C@H]1CC2

1: O1-C2-N3-C4 -11°; C2-N3-C4-C5 -170°; O1-C2-N9-C10 -13°; C2-N9-C10-C11 68° | 0.00
2: O1-C2-N3-C4 -8°; C2-N3-C4-C5 -170°; O1-C2-N9-C10 -145°; C2-N9-C10-C11 48° | 3.00
3: O1-C2-N3-C4 -170°; C2-N3-C4-C5 55°; O1-C2-N9-C10 3°; C2-N9-C10-C11 56°; hydrogen bond N9-H···N7 1.98 Å | 3.44
4: O1-C2-N3-C4 10°; C2-N3-C4-C5 -174°; O1-C2-N9-C10 10°; C2-N9-C10-C11 -64° | 4.44
5: O1-C2-N3-C4 10°; C2-N3-C4-C5 -179°; O1-C2-N9-C10 12°; C2-N9-C10-C11 -67° | 5.31

## O=C(N[C@@H]1CCNC1)N[C@@]12CCCS[C@@H]1[C@H]1CCNCN[C@@H]1CC2

1: O1-C2-N3-C4 169°; C2-N3-C4-C5 -155°; O1-C2-N9-C10 12°; C2-N9-C10-C11 56°; N9 on C10 axial; C24 on C10 equatorial; C16 on C15 axial; N9 on C10 equatorial; C11 on C10 axial; S14 on C15 equatorial; C17 on C16 equatorial; N21 on C22 equatorial | 0.00
2: O1-C2-N3-C4 -11°; C2-N3-C4-C5 -74°; O1-C2-N9-C10 14°; C2-N9-C10-C11 54°; N9 on C10 axial; C24 on C10 equatorial; C16 on C15 axial; N9 on C10 equatorial; C11 on C10 axial; S14 on C15 equatorial; C17 on C16 equatorial; N21 on C22 equatorial | 0.05
3: O1-C2-N3-C4 -9°; C2-N3-C4-C5 -169°; O1-C2-N9-C10 -11°; C2-N9-C10-C11 -175°; N9 on C10 axial; C24 on C10 equatorial; C16 on C15 axial; N9 on C10 equatorial; C11 on C10 axial; S14 on C15 equatorial; C17 on C16 equatorial; N21 on C22 equatorial | 0.57
4: O1-C2-N3-C4 9°; C2-N3-C4-C5 -174°; O1-C2-N9-C10 14°; C2-N9-C10-C11 54°; N9 on C10 axial; C24 on C10 equatorial; C16 on C15 axial; N9 on C10 equatorial; C11 on C10 axial; S14 on C15 equatorial; C17 on C16 equatorial; N21 on C22 equatorial | 3.41
5: O1-C2-N3-C4 12°; C2-N3-C4-C5 -74°; O1-C2-N9-C10 14°; C2-N9-C10-C11 55°; N9 on C10 axial; C24 on C10 equatorial; C16 on C15 axial; N9 on C10 equatorial; C11 on C10 axial; S14 on C15 equatorial; C17 on C16 equatorial; N21 on C22 equatorial | 3.58